**Geometry, calculated (isolated molecules, Å, at the energy minimum)**

25
C10H14O
H 1.31 -0.59 -0.23
H 2.13 1.78 -2.97
H -2.13 -1.55 1.13
C -0.00 0.94 0.37
H -0.42 -1.62 1.55
C 0.69 0.39 -2.01
C 1.61 -0.38 -2.92
H -1.34 -1.04 3.63
O 0.47 2.05 0.44
C -0.98 0.82 2.68
H 1.38 -0.40 -3.97
C -1.16 -1.09 0.94
H 2.79 0.90 -1.53
H -0.75 1.87 2.83
C -0.74 -1.16 -0.53
H -0.44 -2.15 -0.85
H -0.98 0.39 4.74
C 0.40 -0.14 -0.64
H 2.04 -1.29 -2.53
H -0.14 0.90 -2.48
C 2.06 0.93 -2.32
C -1.10 0.02 3.74
C -1.12 0.40 1.26
H -1.57 -0.84 -1.17
H -2.03 0.86 0.85

Structure: C=C[C@@H]1CC[C@@H](C2CC2)C1=O